## Geometry and vibrations, computed (isolated molecules, Å, at the energy minimum)

### NS(=O)(=O)[C@@](O)(c1ccsc1)C1(SCF)CC1, C9H12FNO3S3

Harmonic vibrations (cm^-1): 28, 54, 73, 73, 98, 102, 133, 160, 178, 217, 240, 248, 269, 291, 306, 318, 338, 359, 382, 414, 450, 470, 478, 502, 527, 580, 583, 626, 643, 684, 706, 713, 748, 777, 807, 822, 856, 875, 901, 910, 926, 935, 958, 980, 994, 1004, 1022, 1069, 1094, 1100, 1108, 1117, 1175, 1194, 1198, 1221, 1263, 1266, 1296, 1358, 1391, 1402, 1415, 1446, 1471, 1474, 1504, 1569, 1598, 3094, 3155, 3171, 3182, 3234, 3249, 3256, 3264, 3266, 3522, 3634, 3688
Zero-point energy: 133.2 kcal/mol
Entropy at 298.15 K (vibrations below 60 cm^-1 counted as 60): 555.5 J/(mol K)
Rotational constants (GHz): 0.627, 0.272, 0.236

29
NS(=O)(=O)[C@@](O)(c1ccsc1)C1(SCF)CC1 C9H12FNO3S3
C -1.02 -0.29 -1.14
C -1.12 -0.83 -2.39
C -2.09 0.61 -0.86
O -1.17 0.08 1.99
H 0.59 1.40 -2.00
H -2.22 1.12 0.08
H -0.25 2.09 0.25
H 1.45 2.46 0.79
C 1.30 1.47 -1.19
H 3.32 -0.32 2.84
C 1.19 0.45 -0.08
H 1.49 -1.99 -0.19
C -2.95 0.73 -1.91
S -2.49 -0.25 -3.23
H -3.84 1.34 -1.96
H 1.64 0.25 2.66
O 0.69 -1.84 -0.71
H -1.40 -3.01 0.72
C 0.12 -0.65 -0.22
H 2.31 1.75 -1.47
C 2.66 0.35 2.30
F 3.08 1.65 2.51
S -0.57 -1.08 1.43
N -1.76 -2.16 1.14
C 0.80 1.88 0.15
S 2.76 -0.09 0.57
H -2.53 -1.76 0.63
H -0.45 -1.54 -2.85
O 0.45 -1.79 2.13

### O=C1OC[C@@H](C2CC2)[C@@H]1CF, C8H11FO2

Harmonic vibrations (cm^-1): 52, 73, 106, 147, 156, 203, 254, 282, 360, 405, 500, 560, 608, 667, 735, 789, 822, 835, 872, 908, 937, 986, 992, 1046, 1055, 1074, 1082, 1098, 1116, 1137, 1156, 1190, 1191, 1206, 1225, 1232, 1268, 1296, 1323, 1342, 1381, 1400, 1424, 1458, 1475, 1508, 1520, 1529, 1852, 3024, 3044, 3058, 3072, 3131, 3139, 3143, 3145, 3150, 3233, 3245
Zero-point energy: 114.7 kcal/mol
Entropy at 298.15 K (vibrations below 60 cm^-1 counted as 60): 419.5 J/(mol K)
Rotational constants (GHz): 1.714, 0.862, 0.640

22
O=C1OC[C@@H](C2CC2)[C@@H]1CF C8H11FO2
H -2.19 0.42 2.24
H 0.68 1.99 -1.33
C -0.62 0.94 0.75
C 1.27 1.17 -0.92
C -0.14 -0.70 -1.14
C -1.15 0.28 2.00
H -0.70 -2.73 -1.55
H -1.39 -2.06 -0.04
H 1.06 -0.34 0.58
O 1.76 0.37 -2.01
C 0.41 0.24 -0.07
H -1.02 -0.25 -1.62
H -0.67 2.41 2.42
C -0.51 -2.09 -0.69
H 0.77 1.30 2.44
H -0.74 -0.68 2.26
H 2.13 1.57 -0.39
H -1.33 1.54 0.19
O 1.14 -1.50 -3.06
C 0.97 -0.71 -2.19
C -0.24 1.48 2.11
F 0.53 -2.64 0.03